## Geometry, computed (gas phase, Å, at the energy minimum)

26
C11H10N2O2S
S -0.89 2.88 -1.66
O -1.41 3.12 -2.98
H 0.73 -2.68 3.56
C 1.34 -2.01 1.61
C -0.17 4.38 -1.08
C 0.95 -1.79 0.29
C 0.44 -2.52 2.53
O -1.73 2.35 -0.63
H -0.64 -1.96 -1.14
H 2.48 0.07 -1.98
N 1.91 -1.31 -0.62
C -0.86 -2.83 2.12
H -2.25 -2.89 0.49
H -1.00 5.08 -1.00
N -2.55 -3.80 3.84
H 0.28 4.20 -0.11
H 0.55 4.73 -1.80
C -0.35 -2.11 -0.11
H 2.36 -1.78 1.91
C 0.49 1.81 -1.84
C 1.72 -0.22 -1.25
C -1.25 -2.64 0.80
C -1.80 -3.37 3.07
H -0.13 0.54 -0.30
C 0.61 0.72 -1.07
H 1.17 2.05 -2.65

Structure: CS(=O)(=O)/C=C/C=N\c1ccc(C#N)cc1

21
C6H12N2O
N -0.89 0.34 2.13
H -0.65 1.07 -1.82
H 1.41 -0.95 -0.81
H -1.16 -2.92 0.73
H -0.80 -1.89 -1.44
C 0.49 -0.38 -0.65
H -1.58 -0.80 -0.30
H 0.81 2.69 -0.66
H 0.81 0.54 -2.69
H -1.77 0.57 2.56
C -0.66 -1.35 -0.49
C 1.15 1.66 -0.75
O -1.00 2.27 0.95
C 0.77 0.73 0.41
C -0.46 1.20 1.16
C 0.38 0.74 -1.71
H -0.64 -0.64 2.04
N -0.42 -2.24 0.65
H 0.44 -2.76 0.50
H 2.23 1.64 -0.93
H 1.54 0.48 1.14

Structure: NC[C@H]1CC[C@H]1C(N)=O

34
C15H16N2O
C -1.74 -2.96 0.24
H 0.07 3.04 -1.85
C 1.47 4.32 -0.82
C -3.39 -2.16 -1.32
H -2.95 -0.24 -2.19
H 1.60 1.57 1.86
C -0.79 0.53 -1.08
H -4.32 -2.29 -1.85
H 0.20 0.29 0.65
H 1.36 -2.11 2.44
H -3.53 -4.02 -0.25
C 0.47 -2.46 1.92
H 1.53 -2.85 -0.50
C 0.75 2.17 -0.02
H 1.42 5.09 -1.58
C 0.70 3.17 -0.99
O -1.05 1.16 -2.09
C 1.43 -1.81 -0.18
H 1.30 -1.18 -1.05
N 0.28 -1.65 0.73
C 1.57 2.34 1.11
C 2.28 4.49 0.29
H 2.34 -1.51 0.34
C -1.43 -0.81 -0.82
C 2.33 3.49 1.26
N 0.02 0.98 -0.08
C -0.97 -1.81 0.05
C -2.63 -1.02 -1.51
H 0.60 -3.52 1.70
H 2.87 5.39 0.40
C -2.95 -3.13 -0.42
H -0.39 -2.34 2.58
H 2.95 3.61 2.13
H -1.40 -3.73 0.91

Structure: CN(C)c1ccccc1C(=O)Nc1ccccc1

42
C11H22BBrClFN2O3
F 1.69 2.09 -0.05
Cl -2.21 -1.50 1.45
H -1.02 1.13 1.58
H -0.89 1.58 -0.13
C -0.45 -2.45 -0.50
H 1.61 0.13 -0.89
C 0.80 5.62 1.49
C -1.15 -1.21 0.07
C 1.23 4.02 3.38
H 1.49 -3.25 -3.42
H -0.21 5.81 1.85
O 0.85 -2.64 -3.78
B 0.32 -1.80 -2.84
H 1.66 -2.35 -1.09
H 1.40 1.70 1.88
C 1.24 4.23 1.87
O -0.53 -0.82 -3.26
C 0.80 2.07 1.04
C -0.35 1.15 0.72
H 1.47 6.36 1.92
H 1.95 4.70 3.85
O 0.31 3.32 1.25
H -1.07 -5.16 -2.31
C 0.02 -0.27 0.35
Br 1.01 -1.03 2.10
H 0.46 -4.48 -1.75
H -0.67 -5.16 -0.57
H -3.15 -2.51 -1.04
H 1.51 3.00 3.64
H -2.78 -3.95 -0.09
H -1.75 -0.72 -0.70
H 0.81 5.73 0.40
H 2.23 4.03 1.46
H -0.08 -3.02 0.36
H -3.10 -4.08 -1.83
C -2.64 -3.46 -1.06
N -1.23 -3.28 -1.41
C 0.73 -1.80 -1.29
H -0.73 -0.91 -4.19
H 0.24 4.22 3.78
C -0.60 -4.59 -1.51
N 0.79 -0.45 -0.76

Structure: CC(C)O[C@H](F)C[C@]1(Br)N[C@H](B(O)O)[C@H](N(C)C)[C@H]1Cl